## Reaction thermochemistry, computed (gas phase, 298.15 K, from a machine-learned potential, ±3 kJ/mol)

| reaction | type | ΔH (kJ/mol) | Gibbs energy of reaction (kJ/mol) |
| --- | --- | --- | --- |
| CCOP(=O)(O)O + CF → O=P(O)(O)OCCF + C | reverse of the exchange of groups with methane | -21 | -11 |
| CC(=O)NN1CCN(C(C)=O)C(Cl)C1 + Cl → CC(=O)NN1CCN(C(C)=O)CC1 + ClCl | reverse of the chlorination of a saturated carbon | 134 | 131 |
| Clc1cnccc1-c1ccnc(Br)n1 + Cl → Brc1nccc(-c2ccncc2)n1 + ClCl | reverse of the chlorination of the aromatic ring | 110 | 106 |